**Enthalpies of isomers, calculated (gas phase, 298.15 K, machine-learned potential, ±1.2 kJ/mol)**

C14H21N7S3:

isomer: relative enthalpy (kJ/mol)
CN(CCSc1cncnn1)[C@H]1CCSNC[C@@H]1Cc1cnsn1: 3.9
CN(CCSc1cncnn1)[C@H]1CCSNC[C@H]1Cc1cnsn1: 0.0

C19H29N:

C(#C[C@]12C[C@H]3CC[C@H]3C[C@@H]1CCN2)C1CCCCCC1: 0.0
C(#C[C@]12C[C@H]3CC[C@@H]3C[C@H]1CCN2)C1CCCCCC1: 28.2
C(#C[C@]12C[C@@H]3CC[C@H]3C[C@@H]1CCN2)C1CCCCCC1: 39.7
C(#C[C@]12C[C@@H]3CC[C@H]3C[C@H]1CCN2)C1CCCCCC1: 19.7

C10H10O4S:

COC(=O)/C(O)=C/C(=O)Cc1cccs1: 0.0
COC(=O)/C(O)=C\C(=O)Cc1cccs1: 37.7

C12H12O3:

O=C(O)/C=C(/Oc1ccccc1)C1CC1: 0.0
O=C(O)/C=C(\Oc1ccccc1)C1CC1: 22.2